Bonds broken and formed (calculated, gas phase, 298.15 K, bond dissociation enthalpies in kcal/mol, ±0.6 kcal/mol)

CC(=O)Oc1ccc(CO)nn1 + Br (hydrogen bromide) → CC(=O)Br + OCc1ccc(O)nn1; broken C-O in CC(=O)Oc1ccc(CO)nn1 82.7, Br-H in Br (hydrogen bromide) 87.2; formed C-Br in CC(=O)Br 69.3, O-H in OCc1ccc(O)nn1 99.6; ΔH 169.9 - 168.9 = 1.0 kcal/mol

COc1ccnc(N(C)C)n1 + ClCl (chlorine) → COc1nc(N(C)C)ncc1Cl + Cl (hydrogen chloride); broken C-H in COc1ccnc(N(C)C)n1 117.2, Cl-Cl in ClCl (chlorine) 57.8; formed C-Cl in COc1nc(N(C)C)ncc1Cl 98.1, H-Cl in Cl (hydrogen chloride) 103.0; ΔH 175.0 - 201.1 = -26.1 kcal/mol